Computed bonds broken and formed (gas phase, 298.15 K, bond dissociation enthalpies in kcal/mol, from a machine-learned potential, ±0.5 kcal/mol):

CC(=O)CCC(C#N)N(C)C + C → CCCC(C)=O + CN(C)CC#N
Broken: C-C in CC(=O)CCC(C#N)N(C)C 73.9, C-H in C 104.7
Formed: C-C in CCCC(C)=O 89.5, C-H in CN(C)CC#N 83.0
ΔH = 178.6 - 172.5 = 6.1 kcal/mol

CC(=O)CCC(C)C#N + C → CC(C)=O + CCC(C)C#N
Broken: C-C in CC(=O)CCC(C)C#N 85.2, C-H in C 104.7
Formed: C-C in CC(C)=O 84.2, C-H in CCC(C)C#N 101.9
ΔH = 189.9 - 186.1 = 3.8 kcal/mol